Calculated geometry (gas phase, Å, at the energy minimum)

CC(=O)CCC(=O)O/N=C/OC(C)=O, C8H11NO5:

25
C8H11NO5
H -2.1915 4.4664 3.1470
H 2.0044 -1.4129 -0.7454
O -0.7665 2.3890 2.5945
C 0.0401 1.5713 1.8701
O -1.1268 -1.3478 -0.2285
H -0.8735 5.3779 3.9326
H 1.4682 -2.7362 0.2811
C 0.4162 -1.9152 -2.9105
C -1.2638 4.3922 3.7097
O 0.8310 3.9952 2.5816
H -1.4786 3.8521 4.6293
H 1.0387 1.9195 1.6442
C 0.0340 -1.2130 0.0183
H -0.1790 -3.4228 -1.5234
C -0.2580 3.6291 2.9129
H 0.0932 -3.4924 -4.3324
H -0.3071 -1.8529 -4.9183
N -0.4638 0.4588 1.5283
C 1.1599 -2.0593 -0.5167
O 0.5501 -0.2656 0.8545
C 0.7109 -2.8310 -1.7394
H 1.4877 -3.5312 -2.0565
O 0.7660 -0.7558 -2.9057
H -1.3630 -2.6916 -3.7615
C -0.3291 -2.5240 -4.0659

Rotational constants (GHz): 1.935, 0.218, 0.214

C=Cc1ccc(C=O)c(/C=N/c2nc(C(N)=O)no2)c1, C13H10N4O3:

30
C13H10N4O3
N -2.9689 -4.1729 2.5478
C 0.4714 0.3885 -1.0250
C -1.9148 -2.1761 3.2605
C 0.5320 -0.0380 -2.3702
C -2.7137 -3.3917 3.6217
H 2.7717 5.2227 0.1207
C 1.0563 1.5992 -0.6683
H 2.2580 2.5859 -3.6703
O -3.0762 -3.6202 4.7537
N -1.5064 -1.9127 1.9794
H 0.9956 1.8933 0.3692
C -0.8671 -0.7894 2.1319
N -0.2192 0.0193 1.2263
H 0.1410 -1.4255 -3.9871
H 2.8395 4.1966 -2.0530
C 1.7595 1.9748 -2.9300
C -0.1885 -0.4113 0.0154
C 1.1818 0.7698 -3.3012
H 1.2312 0.4442 -4.3325
N -1.5590 -1.2872 4.1496
O -0.8552 -0.3530 3.3949
H -0.6385 -1.3563 -0.2712
O -0.6607 -2.1337 -2.2902
C -0.0431 -1.2944 -2.9059
H -3.4913 -5.0176 2.6839
C 2.2864 4.2724 -0.0425
H 1.7808 3.8273 0.8026
H -2.6252 -3.9182 1.6401
C 2.3200 3.6933 -1.2461
C 1.7029 2.4107 -1.6041

Rotational constants (GHz): 0.658, 0.155, 0.125

C=Cc1ccc(C=O)c(/C=N\c2nc(C(N)=O)no2)c1, C13H10N4O3:

30
C13H10N4O3
C -0.8474 -1.5302 -1.4175
N -2.1079 -1.0011 -1.5616
C -1.3423 2.4145 -0.7258
C 1.9171 -3.2433 -0.0896
C 0.8802 -2.5360 -0.9068
H -0.4045 4.2758 -0.2525
C -1.5066 1.0656 -0.3529
H 0.7761 3.3999 1.7368
C 0.9712 -0.4033 2.9194
C -0.5287 3.2413 0.0416
C -2.3991 0.1608 -1.1173
C -0.8603 0.5918 0.7804
C -1.9828 2.9813 -1.9240
N 1.0962 -2.2070 -2.1502
H -1.0200 -0.4290 1.0906
O -2.6368 2.3444 -2.7213
O -0.0714 -1.5316 -2.5121
O 1.8184 -3.3246 1.1160
C 0.1336 2.7497 1.1584
C -0.0102 1.4141 1.5342
N -0.3252 -2.1422 -0.3968
H 1.1408 1.6373 3.3589
H -1.8252 4.0650 -2.0621
H -3.4094 0.5004 -1.3099
H 3.7084 -4.1635 -0.3364
N 2.9330 -3.7519 -0.8208
H 2.9871 -3.5730 -1.8069
H 1.5462 -0.7036 3.7827
H 0.6365 -1.1936 2.2595
C 0.7326 0.8920 2.6863

Rotational constants (GHz): 0.509, 0.264, 0.195

C#CC[C@@H](N)C[S@@](C)=O, C6H11NOS:

20
C6H11NOS
H 0.9865 0.4896 -1.0213
N -0.6193 1.2079 1.8531
C -1.6755 0.4521 -1.7143
C -0.5276 1.1073 0.4060
H -1.4835 1.6554 2.1265
S 0.6154 -1.4152 0.3085
C 2.3616 -1.7675 0.1035
H 2.6670 -1.4987 -0.9064
H 2.9205 -1.2053 0.8489
H 2.4903 -2.8349 0.2610
H -0.4247 2.1191 0.0068
O 0.3005 -1.6207 1.7492
C -1.7729 0.4845 -0.2571
H -0.5894 0.2831 2.2687
H -2.6438 1.0742 0.0331
H -1.4577 0.4382 -3.9709
H 1.5767 0.7397 0.6521
C -1.5489 0.4488 -2.9134
H -1.9316 -0.5252 0.1280
C 0.7565 0.3675 0.0379

Rotational constants (GHz): 1.870, 1.022, 0.788

OC[N@@]1C[C@@H]1C1CCC1, C7H13NO:

22
C7H13NO
H 2.4907 -1.4406 1.8529
C -0.3391 1.2796 -1.3973
H -1.9132 1.1635 0.1083
C 2.0580 -0.4804 1.5591
H -0.4070 2.3622 -1.4773
H -2.4404 -0.9778 -1.0361
C -1.2098 0.4179 -2.3368
C -1.4476 -0.5493 -1.1554
C -0.2028 0.2767 1.0049
O 2.9340 0.2551 0.7474
H 0.7072 0.9781 -1.4389
C -0.3185 -1.0086 1.7355
N 0.8231 -0.7514 0.8551
H -2.1258 0.9371 -2.6145
C -1.0347 0.5923 -0.1993
H -1.0073 -1.7637 1.3837
H -0.7441 0.0159 -3.2333
H 0.0948 1.1350 1.6014
H -0.1339 -1.0043 2.8031
H -0.6993 -1.3406 -1.1384
H 1.9003 0.1287 2.4563
H 3.0153 -0.2252 -0.0802

Rotational constants (GHz): 2.852, 1.073, 0.893